**Computed bonds broken and formed (isolated molecules, 298.15 K, bond dissociation enthalpies in kcal/mol, ±0.5 kcal/mol)**

NC1CCCC(Br)C1 + hydrogen fluoride, F -> NC1CCCC(F)C1 + hydrogen bromide, Br
Broken: C-Br in NC1CCCC(Br)C1 71.9, F-H in hydrogen fluoride, F 136.3
Formed: C-F in NC1CCCC(F)C1 115.2, Br-H in hydrogen bromide, Br 87.2
ΔH = 208.2 - 202.4 = 5.8 kcal/mol